## Computed effects of one substituent (gas phase, 298.15 K, from a machine-learned potential, ±2 kJ/mol)

### Bond dissociation enthalpy

substituent: molecule, product, bond dissociation enthalpy (kJ/mol)
aminomethyl: CC(CCN)P(C)(C)=O, [CH3] + CP(C)(=O)[CH]CCN, 358.1
methylthio: CSCC(C)P(C)(C)=O, CSC[CH]P(C)(C)=O + [CH3], 358.1
H: CC(C)P(C)(C)=O, [CH3] + C[CH]P(C)(C)=O, 362.2
vinyl: C=CCC(C)P(C)(C)=O, C=CC[CH]P(C)(C)=O + [CH3], 364.5
methoxycarbonyl: COC(=O)CC(C)P(C)(C)=O, COC(=O)C[CH]P(C)(C)=O + [CH3], 365.2
hydroxy: CC(CO)P(C)(C)=O, [CH3] + CP(C)(=O)[CH]CO, 366.9
acetoxy: CC(=O)OCC(C)P(C)(C)=O, CC(=O)OC[CH]P(C)(C)=O + [CH3], 367.4

vinyl: C=CCC#CCBr, [CH2]C=C + [C]#CCBr, 465.6
ethynyl: C#CCC#CCBr, C#C[CH2] + [C]#CCBr, 466.8
phenyl: BrCC#CCc1ccccc1, [C]#CCBr + [CH2]c1ccccc1, 471.2
cyano: N#CCC#CCBr, [CH2]C#N + [C]#CCBr, 479.3
acetamido: CC(=O)NCC#CCBr, [CH2]NC(C)=O + [C]#CCBr, 490.3
dimethylamino: CN(C)CC#CCBr, [CH2]N(C)C + [C]#CCBr, 490.4
formyl: O=CCC#CCBr, [CH2]C=O + [C]#CCBr, 490.5
methylthio: CSCC#CCBr, [CH2]SC + [C]#CCBr, 491.3
mercapto: SCC#CCBr, [CH2]S + [C]#CCBr, 491.7
amino: NCC#CCBr, [CH2]N + [C]#CCBr, 492.9
acetyl: CC(=O)CC#CCBr, [CH2]C(C)=O + [C]#CCBr, 499.6
carboxy: O=C(O)CC#CCBr, [CH2]C(=O)O + [C]#CCBr, 499.7
methoxycarbonyl: COC(=O)CC#CCBr, [CH2]C(=O)OC + [C]#CCBr, 500.5
methoxy: COCC#CCBr, [CH2]OC + [C]#CCBr, 503.6
hydroxy: OCC#CCBr, [CH2]O + [C]#CCBr, 503.7
nitro: O=[N+]([O-])CC#CCBr, [CH2][N+](=O)[O-] + [C]#CCBr, 504.8
chloro: ClCC#CCBr, [CH2]Cl + [C]#CCBr, 504.9
acetoxy: CC(=O)OCC#CCBr, [CH2]OC(C)=O + [C]#CCBr, 510.3
bromo: BrCC#CCBr, [CH2]Br + [C]#CCBr, 512.9
cyclopropyl: BrCC#CCC1CC1, [C]#CCBr + [CH2]C1CC1, 515.8
carbamoyl: NC(=O)CC#CCBr, [CH2]C(N)=O + [C]#CCBr, 516.7
fluoro: FCC#CCBr, [CH2]F + [C]#CCBr, 517.0
methyl: CCC#CCBr, [CH2]C + [C]#CCBr, 525.0
trifluoromethyl: FC(F)(F)CC#CCBr, [CH2]C(F)(F)F + [C]#CCBr, 528.0
ethyl: CCCC#CCBr, [CH2]CC + [C]#CCBr, 528.6
isopropyl: CC(C)CC#CCBr, [CH2]C(C)C + [C]#CCBr, 530.7
H: CC#CCBr, [CH3] + [C]#CCBr, 530.9
methylsulfonyl: CS(=O)(=O)CC#CCBr, [CH2]S(C)(=O)=O + [C]#CCBr, 531.4
benzyl: BrCC#CCCc1ccccc1, [C]#CCBr + [CH2]Cc1ccccc1, 531.9
aminomethyl: NCCC#CCBr, [CH2]CN + [C]#CCBr, 532.1
hydroxymethyl: OCCC#CCBr, [CH2]CO + [C]#CCBr, 532.7
tert-butyl: CC(C)(C)CC#CCBr, [CH2]C(C)(C)C + [C]#CCBr, 535.1

### Hydrogenation of the C=C bond with [H][H]

substituent: molecule, product, reaction enthalpy (kJ/mol)
H: CN(C)C1=CCC1, CN(C)C1CCC1, -111.0
methoxycarbonyl: COC(=O)C1C=C(N(C)C)C1, COC(=O)C1CC(N(C)C)C1, -109.6
4-methylphenyl: Cc1ccc(C2C=C(N(C)C)C2)cc1, Cc1ccc(C2CC(N(C)C)C2)cc1, -109.6
phenyl: CN(C)C1=CC(c2ccccc2)C1, CN(C)C1CC(c2ccccc2)C1, -109.4
4-chlorophenyl: CN(C)C1=CC(c2ccc(Cl)cc2)C1, CN(C)C1CC(c2ccc(Cl)cc2)C1, -108.8
4-nitrophenyl: CN(C)C1=CC(c2ccc([N+](=O)[O-])cc2)C1, CN(C)C1CC(c2ccc([N+](=O)[O-])cc2)C1, -106.4